Calculated electron affinities of radicals (gas phase, 298.15 K, machine-learned potential, ±0.5 kcal/mol)

radical: anion | electron affinity (kcal/mol)
N#C[CH]C=CCC1CC1: N#C[CH-]C=CCC1CC1 | 40.2
N#C[CH]C=CCc1ccccc1: N#C[CH-]C=CCc1ccccc1 | 40.4
N#C[CH]CC=CBr: N#C[CH-]CC=CBr | 40.5
N#C[CH]CC=Cc1ccc(C(F)(F)F)cc1: N#C[CH-]CC=Cc1ccc(C(F)(F)F)cc1 | 44.5
N#C[CH]C=CCCO: N#C[CH-]C=CCCO | 45.4
N#CCC=C[CH]C(N)=O: N#CCC=C[CH-]C(N)=O | 46.0
N#C[CH]C=CCF: N#C[CH-]C=CCF | 48.4
N#C[CH]C=CCC(N)=O: N#C[CH-]C=CCC(N)=O | 48.7
N#CCC=CCC[O]: N#CCC=CCC[O-] | 56.2
N#C[CH]C=C[N+](=O)[O-]: N#C[CH-]C=C[N+](=O)[O-] | 73.0
N#CCC=CCC([NH])=O: N#CCC=CCC([NH-])=O | 74.1